**Calculated acidities (gas phase, 298.15 K, from a machine-learned potential, ±0.02 eV)**

COCC(C)O

ion formed: atom, deprotonation enthalpy (eV)
COCC(C)[O-]: O, 16.230

c1ccc2c(c1)NCN2

c1ccc2c(c1)[N-]CN2: N, 15.688